## Reaction thermochemistry (calculated, isolated molecules, 298.15 K, ±4 kJ/mol)

reaction	ΔH (kJ/mol)
CC(C)c1cccc(NC(=O)CCN)c1 + ClCl ⇌ CC(CCl)c1cccc(NC(=O)CCN)c1 + Cl	-122.5
CC(C)c1cccc(NC(=O)CCN)c1 + O[N+](=O)[O-] ⇌ CC(C)c1cccc(NC(=O)CCN)c1[N+](=O)[O-] + O	-99.2
CC(C)c1cccc(NC(=O)CCN)c1 + ClCl ⇌ CC(C)c1cc(NC(=O)CCN)ccc1Cl + Cl	-121.6
CC(C)c1cccc(NC(=O)CCN)c1 + ClCl ⇌ CC(C)c1cccc(NC(=O)CCN)c1Cl + Cl	-114.4
CC(C)c1cccc(NC(=O)CCN)c1 + O ⇌ CC(C)c1cccc(N)c1 + NCCC(=O)O	16.4
CC(C)c1cccc(NC(=O)CCN)c1 + O[N+](=O)[O-] ⇌ CC(C)c1cc(NC(=O)CCN)ccc1[N+](=O)[O-] + O	-120.9
CC(C)c1cccc(NC(=O)CCN)c1 + C ⇌ CC + CCc1cccc(NC(=O)CCN)c1	16.8
CC(C)c1cccc(NC(=O)CCN)c1 + C ⇌ CC(C)c1cccc(NC=O)c1 + CCCN	49.8